Isomers, calculated (isolated molecules, 298.15 K):

C19H20N2 (±0.04 eV):

isomer	relative enthalpy (eV)
c1c[nH]c(CCc2nccc3cc4c(cc23)CCCC4)c1	0.000
C[C@H](c1c[nH]c2c1CCCC2)c1nccc2ccccc12	0.122
c1ccc(CCCCCc2cccc3ncccc23)nc1	0.264
c1cc(C[C@H]2CC[C@H]3CC[C@H]32)c2cc3nc[nH]c3cc2c1	0.566
CN(C)[C@](C)(c1ccccc1)c1ccc2cccnc2c1	0.881
C#C[C@H]1[C@@H]2CCC[C@@H](N(C)c3cnc4ccccc4c3)[C@H]12	3.198
CC[C@H]1[C@@H]2CCC[C@H](C#Cc3ccc4nnccc4c3)[C@H]12	3.570

C7H11NO (±0.018 eV):

isomer	relative enthalpy (eV)
NC(=O)[C@@H]1[C@H]2CCC[C@H]21	0.000
CC(=O)/C(=C\N)C1CC1	0.940
COC[C@H]1CC[C@@H]1C#N	1.453
NC/C=C(/C=O)C1CC1	1.770

C10H12O2 (±0.02 eV):

isomer	relative enthalpy (eV)
CC(C)c1cccc(C(=O)O)c1	0.000
CCc1ccc(C(=O)OC)cc1	0.476
CCc1ccc(OC(C)=O)cc1	0.522
CC(=O)c1ccc(CCO)cc1	0.869
CC(=O)c1cccc(CCO)c1	0.875
COCc1ccc(C(C)=O)cc1	1.369
COCc1cccc([C@H]2CO2)c1	2.671
COCc1ccc([C@H]2CO2)cc1	2.678

C17H24O (±0.012 eV):

isomer	relative enthalpy (eV)
C=C[C@@H](C[C@@H](C=C)C(C)(C)C)Oc1ccccc1	0.000
C=C[C@H](C[C@@H](C=C)C(C)(C)C)Oc1ccccc1	0.033